## Geometry (computed, isolated molecules, Å, at the energy minimum)

### CO[C@H]1C[C@@H]2CCC[C@H]2[C@@H]1C(F)(F)F, C10H15F3O

29
C10H15F3O
O 0.668 -1.875 -1.495
H 1.384 2.165 0.292
H -1.195 0.740 1.034
F -1.819 0.356 -2.799
C -0.126 -1.591 0.726
H 1.603 -0.284 3.127
H 0.445 -0.853 -3.298
H -0.141 -0.045 3.151
H 1.986 1.993 2.555
C -0.221 0.756 0.529
C 0.615 -0.341 1.164
H 1.274 -2.422 -3.338
H -1.071 -1.672 1.268
H -0.494 -2.348 -3.144
F -2.773 0.406 -0.871
H 0.421 -2.525 0.828
C -0.418 0.258 -0.897
C -0.398 -1.306 -0.763
H -0.097 2.923 0.870
H 0.418 0.562 -1.529
H 1.596 -0.334 0.674
C 0.511 2.023 0.932
C 0.770 0.163 2.587
C -1.671 0.785 -1.537
F -1.681 2.124 -1.577
C 0.455 -1.866 -2.891
C 0.951 1.699 2.392
H 0.349 2.252 3.111
H -1.342 -1.744 -1.104

Rotational constants (GHz): 0.904, 0.586, 0.425

### COCCC[C@H](Cl)c1ccccc1, C11H15ClO

28
C11H15ClO
C 2.206 -0.552 -1.385
O -1.798 0.766 1.126
C 1.350 0.222 -0.601
C 3.284 -1.210 -0.808
C 3.518 -1.103 0.561
H -3.279 0.210 -0.193
H -2.101 2.191 2.528
H -2.030 -1.793 -0.967
Cl 0.619 1.898 -2.617
H 0.915 0.912 1.376
H -0.269 1.596 -0.475
H 2.038 -0.621 -2.452
H -3.129 0.752 2.712
H 2.846 -0.244 2.409
H -3.479 1.937 1.434
C -0.929 -0.089 -1.647
H -1.735 0.471 -2.125
H -0.685 -1.376 0.077
H 3.945 -1.802 -1.425
C 1.589 0.325 0.767
C 0.143 0.896 -1.192
C -2.468 -0.241 0.393
C -2.679 1.443 1.992
C -1.494 -0.954 -0.521
H -2.921 -0.957 1.089
C 2.669 -0.334 1.346
H -0.488 -0.731 -2.412
H 4.360 -1.611 1.008

Rotational constants (GHz): 0.830, 0.496, 0.379